Computed effects of one substituent (gas phase, 298.15 K, from a machine-learned potential, ±0.5 kcal/mol):

Bond dissociation enthalpy:

| substituent | molecule | product | bond dissociation enthalpy (kcal/mol) |
| --- | --- | --- | --- |
| 4-pyridyl | O=NC(C[SiH3])c1ccncc1 | O=N[C](C[SiH3])c1ccncc1 + [H] | 64.4 |
| 4-aminophenyl | Nc1ccc(C(C[SiH3])N=O)cc1 | Nc1ccc([C](C[SiH3])N=O)cc1 + [H] | 64.7 |
| 2-thienyl | O=NC(C[SiH3])c1cccs1 | O=N[C](C[SiH3])c1cccs1 + [H] | 65.3 |
| hydroxy | O=NC(O)C[SiH3] | O=N[C](O)C[SiH3] + [H] | 65.7 |
| methyl | CC(C[SiH3])N=O | C[C](C[SiH3])N=O + [H] | 66.4 |
| chloromethyl | O=NC(C[SiH3])CCl | O=N[C](C[SiH3])CCl + [H] | 67.0 |
| mercapto | O=NC(S)C[SiH3] | O=N[C](S)C[SiH3] + [H] | 67.0 |
| H | O=NCC[SiH3] | O=N[CH]C[SiH3] + [H] | 68.5 |

| substituent | molecule | product | bond dissociation enthalpy (kcal/mol) |
| --- | --- | --- | --- |
| isopropyl | isopropylcyclohexane (CC(C)C1CCCCC1) | CC(C)C1CC[CH]CC1 + [H] | 99.0 |
| H | cyclohexane (C1CCCCC1) | [CH]1CCCCC1 + [H] | 99.0 |
| cyclopropyl | cyclopropylcyclohexane (C1CCC(C2CC2)CC1) | [CH]1CCC(C2CC2)CC1 + [H] | 99.1 |
| aminomethyl | aminomethylcyclohexane (NCC1CCCCC1) | NCC1CC[CH]CC1 + [H] | 99.1 |
| amino | aminocyclohexane (NC1CCCCC1) | NC1CC[CH]CC1 + [H] | 99.1 |
| acetamido | acetamidocyclohexane (CC(=O)NC1CCCCC1) | CC(=O)NC1CC[CH]CC1 + [H] | 99.2 |
| trifluoromethyl | trifluoromethylcyclohexane (FC(F)(F)C1CCCCC1) | FC(F)(F)C1CC[CH]CC1 + [H] | 99.3 |
| acetoxy | acetoxycyclohexane (CC(=O)OC1CCCCC1) | CC(=O)OC1CC[CH]CC1 + [H] | 99.3 |

Exchange of chlorine for hydroxyl with O:

| substituent | molecule | product | reaction enthalpy (kcal/mol) |
| --- | --- | --- | --- |
| hydroxymethyl | NCC(Cl)CCCO | NCC(O)CCCO + Cl | 2.2 |
| cyanomethyl | N#CCCCC(Cl)CN | N#CCCCC(O)CN + Cl | 2.6 |
| amino | NCCC(Cl)CN | NCCC(O)CN + Cl | 3.0 |
| H | CCC(Cl)CN | CCC(O)CN + Cl | 3.8 |
| allyl | C=CCCCC(Cl)CN | C=CCCCC(O)CN + Cl | 4.0 |
| ethyl | CCCCC(Cl)CN | CCCCC(O)CN + Cl | 4.5 |
| carbamoyl | NCC(Cl)CCC(N)=O | NCC(O)CCC(N)=O + Cl | 4.8 |